Geometry and vibrations (calculated, isolated molecules, Å, at the energy minimum):

**N#C/C(=C/c1ccc(C#N)cc1)C1CC1, C13H10N2**

25
C13H10N2
H 0.758 0.842 1.032
C 0.001 1.276 0.394
C 2.129 -2.786 -0.146
H 1.424 -0.718 -0.446
C -0.840 4.587 -1.075
H -2.914 0.497 -1.147
C -1.999 2.429 -1.165
N -0.825 -4.231 1.201
H -2.216 -1.273 0.482
C -0.577 -3.156 0.847
H 1.918 -2.499 2.034
C 2.270 -2.023 1.131
C 1.220 -1.613 0.121
C -1.205 -0.926 0.307
C -0.212 -1.833 0.419
C -0.918 3.197 -0.728
C -1.067 0.489 -0.051
C 0.078 2.619 0.060
N -0.776 5.709 -1.354
H 0.899 3.226 0.414
H 1.698 -3.774 -0.092
H 2.880 -2.649 -0.909
H 3.118 -1.368 1.254
C -2.072 1.091 -0.817
H -2.773 2.885 -1.764

Vibrational wavenumbers, cm⁻¹: 33, 48, 53, 101, 131, 141, 162, 214, 233, 278, 327, 388, 401, 412, 490, 524, 549, 562, 609, 630, 653, 709, 745, 754, 796, 839, 848, 863, 865, 898, 920, 948, 983, 996, 1037, 1041, 1064, 1093, 1130, 1140, 1199, 1209, 1216, 1223, 1234, 1251, 1311, 1340, 1350, 1426, 1445, 1475, 1512, 1545, 1599, 1656, 1667, 2270, 2281, 3148, 3155, 3171, 3188, 3197, 3202, 3212, 3214, 3238, 3252
Zero-point energy: 5.257 eV
Entropy at 298.15 K (vibrations below 60 cm^-1 counted as 60): 482.5 J/(mol K)
Rotational constants (GHz): 1.614, 0.273, 0.243

**NC(=O)[C@H]1[C@H]2CCC[C@H]2[C@H](C(=O)O)CCC[C@H]1Cl, C13H20ClNO3**

38
C13H20ClNO3
H -1.901 0.091 -1.944
C -1.094 1.998 -1.235
H 2.452 -1.053 0.679
H 0.081 -0.245 3.462
H 0.958 2.433 -1.759
O 2.872 0.664 -2.415
C 1.068 0.602 0.357
C 2.330 -0.016 0.983
H 0.127 1.396 -2.898
H 0.590 -1.562 2.401
O 2.354 -1.397 -1.784
C -0.097 0.188 1.322
H -1.753 -1.071 1.685
H -0.953 2.383 -0.222
H 3.229 0.530 0.697
H 2.088 1.053 2.845
C 0.839 0.376 -1.156
O 0.326 -2.308 0.059
C -1.276 -0.655 0.790
H -0.554 1.111 1.685
Cl -3.972 -0.594 0.173
C 2.031 0.026 2.476
H 0.132 -0.434 -1.309
C 2.115 -0.074 -1.845
H 2.715 -0.581 3.066
H -2.519 1.055 0.876
C 0.593 -0.480 2.529
H 1.187 1.683 0.471
C 0.253 1.604 -1.833
C -2.143 0.867 -1.215
C -0.829 -1.896 0.009
H 1.684 -1.827 -1.228
H -1.483 -3.401 -1.156
H -1.495 2.830 -1.813
H -3.107 1.277 -1.513
H -2.731 -2.282 -0.684
N -1.761 -2.541 -0.718
C -2.357 0.249 0.164

Vibrational wavenumbers, cm⁻¹: 50, 75, 92, 96, 136, 158, 172, 187, 198, 212, 223, 254, 275, 292, 313, 344, 354, 369, 400, 429, 445, 492, 502, 513, 558, 607, 626, 673, 684, 705, 721, 748, 778, 787, 831, 836, 875, 905, 907, 930, 942, 948, 974, 1019, 1026, 1040, 1050, 1062, 1082, 1109, 1127, 1148, 1151, 1165, 1171, 1180, 1211, 1218, 1237, 1254, 1256, 1270, 1285, 1306, 1321, 1326, 1345, 1351, 1353, 1358, 1362, 1369, 1378, 1379, 1387, 1389, 1391, 1421, 1441, 1490, 1494, 1497, 1502, 1507, 1512, 1630, 1712, 1831, 3008, 3013, 3032, 3035, 3037, 3042, 3050, 3056, 3075, 3082, 3092, 3096, 3102, 3105, 3112, 3133, 3135, 3562, 3634, 3704
Zero-point energy: 8.917 eV
Entropy at 298.15 K (vibrations below 60 cm^-1 counted as 60): 535.1 J/(mol K)
Rotational constants (GHz): 0.545, 0.311, 0.278

**NC(=O)[C@H]1[C@H]2CCC[C@H]2[C@H](C(=O)O)CCC[C@@H]1Cl, C13H20ClNO3**

38
C13H20ClNO3
C 0.583 0.912 -1.221
C 1.279 -1.684 0.740
H 1.185 -2.580 1.348
H -0.322 0.502 1.650
C 2.038 -1.946 -0.579
H 2.331 -2.989 -0.679
C -0.872 -0.396 1.368
C -0.111 -1.186 0.312
O -1.029 -0.477 3.730
C -2.313 -0.040 0.921
O 2.195 1.254 0.524
N 2.981 1.214 -1.592
Cl 0.231 3.563 -1.390
H -1.172 -1.085 4.467
H 1.787 -0.924 1.331
C -2.539 1.393 0.452
H -2.612 -0.742 0.138
H 2.949 -1.353 -0.619
C -1.006 -1.237 2.614
H -0.066 2.144 0.418
H 3.882 1.513 -1.260
H -2.274 2.077 1.262
H -0.718 -2.078 0.119
H 1.588 -1.126 -2.577
H 0.512 -2.411 -2.047
C -0.311 2.006 -0.631
H -2.998 -0.210 1.754
H -2.225 2.819 -1.092
H 0.603 1.082 -2.302
H -2.034 1.177 -1.650
C -1.819 1.848 -0.816
H -3.611 1.518 0.285
H -0.864 -0.578 -1.620
H 2.757 1.390 -2.553
O -1.139 -2.433 2.650
C 1.984 1.149 -0.670
C 1.072 -1.538 -1.708
C 0.081 -0.546 -1.075

Vibrational wavenumbers, cm⁻¹: 38, 43, 65, 80, 117, 136, 144, 154, 163, 185, 210, 224, 234, 277, 309, 338, 363, 373, 382, 392, 410, 440, 484, 560, 568, 610, 625, 635, 660, 711, 721, 752, 762, 808, 818, 828, 869, 883, 907, 913, 923, 966, 989, 1000, 1016, 1032, 1052, 1070, 1100, 1111, 1123, 1132, 1140, 1154, 1175, 1193, 1207, 1230, 1235, 1246, 1257, 1276, 1290, 1295, 1305, 1313, 1317, 1327, 1332, 1348, 1353, 1370, 1379, 1388, 1391, 1398, 1407, 1438, 1447, 1490, 1492, 1494, 1501, 1504, 1527, 1632, 1762, 1809, 3010, 3025, 3028, 3029, 3042, 3047, 3061, 3070, 3070, 3076, 3080, 3087, 3089, 3105, 3111, 3128, 3132, 3592, 3728, 3765
Zero-point energy: 8.890 eV
Entropy at 298.15 K (vibrations below 60 cm^-1 counted as 60): 554.9 J/(mol K)
Rotational constants (GHz): 0.512, 0.328, 0.248

**NC(=O)[C@H]1[C@H]2CCC[C@H]2[C@@H](C(=O)O)CCC[C@@H]1Cl, C13H20ClNO3**

38
C13H20ClNO3
H -0.677 -1.636 2.976
C -1.849 -1.902 -1.490
H -1.292 0.858 1.614
H 0.825 -1.872 -1.789
H 1.602 0.152 2.048
C -0.114 2.947 1.180
N -3.119 -1.533 -1.816
H 0.881 1.126 -2.370
O -1.515 -3.065 -1.379
Cl -0.213 -1.088 -3.731
C 1.378 0.211 -2.040
H 2.087 -0.425 -0.093
H 1.884 2.573 -0.579
H -3.286 -0.610 -2.172
C -0.751 -0.799 0.386
H 3.195 0.591 -0.963
C -0.898 -0.754 -1.154
H -1.496 4.143 1.565
C 0.187 1.708 0.370
H -0.378 -2.893 0.873
O -1.378 3.385 0.979
H 1.043 -2.015 2.969
C 0.101 -1.925 0.988
H 2.250 1.812 0.943
C 0.554 0.018 2.314
C 2.138 0.456 -0.731
H 1.080 -1.991 0.512
H 2.086 -0.045 -2.827
H -1.378 0.189 -1.433
H -3.724 -2.267 -2.140
C 1.672 1.689 0.028
O 0.636 3.490 1.949
H -0.404 1.797 -0.543
C 0.355 -0.917 -2.016
H -1.769 -1.009 0.727
C -0.359 0.504 1.171
H 0.386 0.573 3.236
C 0.261 -1.477 2.438

Vibrational wavenumbers, cm⁻¹: 36, 48, 59, 75, 106, 126, 142, 158, 174, 193, 203, 231, 259, 280, 299, 351, 370, 386, 391, 398, 426, 455, 512, 540, 561, 595, 598, 621, 649, 669, 708, 755, 761, 811, 841, 848, 877, 892, 899, 912, 934, 950, 958, 1000, 1025, 1032, 1056, 1072, 1082, 1100, 1117, 1132, 1144, 1152, 1168, 1173, 1206, 1212, 1233, 1252, 1256, 1268, 1274, 1297, 1310, 1317, 1332, 1346, 1353, 1355, 1370, 1374, 1375, 1383, 1393, 1397, 1400, 1432, 1446, 1494, 1499, 1500, 1505, 1509, 1524, 1632, 1769, 1812, 3004, 3035, 3036, 3036, 3039, 3043, 3057, 3064, 3065, 3067, 3092, 3101, 3104, 3110, 3113, 3116, 3135, 3590, 3724, 3766
Zero-point energy: 8.892 eV
Entropy at 298.15 K (vibrations below 60 cm^-1 counted as 60): 556.0 J/(mol K)
Rotational constants (GHz): 0.545, 0.271, 0.245